Bond strengths (computed, isolated molecules, 298.15 K, from a machine-learned potential, ±0.5 kcal/mol)

O=[N+]([O-])c1ccc(CSCc2cccs2)cc1:

bond: radicals formed; bond dissociation enthalpy (kcal/mol)
C-C: O=[N+]([O-])c1cc[c]cc1 + [CH2]SCc1cccs1; 98.7
C-S: [CH2]c1ccc([N+](=O)[O-])cc1 + [S]Cc1cccs1; 65.0
C-S: O=[N+]([O-])c1ccc(C[S])cc1 + [CH2]c1cccs1; 62.6
C-C: [CH2]SCc1ccc([N+](=O)[O-])cc1 + [c]1cccs1; 103.1
C-H: O=[N+]([O-])c1[c]cc(CSCc2cccs2)cc1 + [H] (hydrogen atom); 115.4
C-H: O=[N+]([O-])c1c[c]c(CSCc2cccs2)cc1 + [H] (hydrogen atom); 114.0
C-H: O=[N+]([O-])c1ccc([CH]SCc2cccs2)cc1 + [H] (hydrogen atom); 84.6
C-H: O=[N+]([O-])c1ccc(CS[CH]c2cccs2)cc1 + [H] (hydrogen atom); 84.3
C-H: O=[N+]([O-])c1ccc(CSCc2[c]ccs2)cc1 + [H] (hydrogen atom); 115.6
C-H: O=[N+]([O-])c1ccc(CSCc2c[c]cs2)cc1 + [H] (hydrogen atom); 115.4
C-H: O=[N+]([O-])c1ccc(CSCc2cc[c]s2)cc1 + [H] (hydrogen atom); 117.6
C-N: O=[N+][O-] + [c]1ccc(CSCc2cccs2)cc1; 74.0

OB(O)CSCOc1ccccc1:

B-O: [OH] (hydroxyl radical) + O[B]CSCOc1ccccc1; 148.1
C-B: O[B]O + [CH2]SCOc1ccccc1; 99.0
C-S: [CH2]B(O)O + [S]COc1ccccc1; 71.7
C-S: OB(O)C[S] + [CH2]Oc1ccccc1; 71.2
C-O: [CH2]SCB(O)O + [O]c1ccccc1 (phenoxy radical); 58.9
C-O: [O]CSCB(O)O + [c]1ccccc1 (phenyl radical); 95.1
O-H: [O]B(O)CSCOc1ccccc1 + [H] (hydrogen atom); 113.6
C-H: OB(O)[CH]SCOc1ccccc1 + [H] (hydrogen atom); 86.8
C-H: OB(O)CS[CH]Oc1ccccc1 + [H] (hydrogen atom); 92.7
C-H: OB(O)CSCOc1[c]cccc1 + [H] (hydrogen atom); 110.8
C-H: OB(O)CSCOc1c[c]ccc1 + [H] (hydrogen atom); 111.4
C-H: OB(O)CSCOc1cc[c]cc1 + [H] (hydrogen atom); 112.8

OCCCSCC(F)F:

C-O: [OH] (hydroxyl radical) + [CH2]CCSCC(F)F; 94.3
C-C: [CH2]O + [CH2]CSCC(F)F; 85.4
C-C: [CH2]CO + [CH2]SCC(F)F; 83.5
C-S: [CH2]CCO + FC(F)C[S]; 75.0
C-S: OCCC[S] + [CH2]C(F)F; 74.6
C-C: [CH2]SCCCO + F[CH]F; 87.4
C-F: OCCCSC[CH]F + [F] (fluorine atom); 121.3
O-H: [O]CCCSCC(F)F + [H] (hydrogen atom); 105.7
C-H: O[CH]CCSCC(F)F + [H] (hydrogen atom); 94.4
C-H: OC[CH]CSCC(F)F + [H] (hydrogen atom); 98.7
C-H: OCC[CH]SCC(F)F + [H] (hydrogen atom); 93.2
C-H: OCCCS[CH]C(F)F + [H] (hydrogen atom); 93.5
C-H: OCCCSC[C](F)F + [H] (hydrogen atom); 101.0

OCCSCCO:

C-O: [OH] (hydroxyl radical) + [CH2]CSCCO; 94.5
C-C: [CH2]O + [CH2]SCCO; 80.6
C-S: [CH2]CO + OCC[S]; 75.4
O-H: [O]CCSCCO + [H] (hydrogen atom); 106.5
C-H: O[CH]CSCCO + [H] (hydrogen atom); 94.2
C-H: OC[CH]SCCO + [H] (hydrogen atom); 94.1

OCCSCCc1ccccc1:

C-O: [OH] (hydroxyl radical) + [CH2]CSCCc1ccccc1; 94.6
C-C: [CH2]O + [CH2]SCCc1ccccc1; 80.9
C-S: [CH2]CO + [S]CCc1ccccc1; 75.9
C-S: OCC[S] + [CH2]Cc1ccccc1; 74.9
C-C: [CH2]SCCO + [CH2]c1ccccc1 (benzyl radical); 70.7
C-C: [CH2]CSCCO + [c]1ccccc1 (phenyl radical); 102.3
O-H: [O]CCSCCc1ccccc1 + [H] (hydrogen atom); 106.9
C-H: O[CH]CSCCc1ccccc1 + [H] (hydrogen atom); 93.6
C-H: OC[CH]SCCc1ccccc1 + [H] (hydrogen atom); 94.3
C-H: OCCS[CH]Cc1ccccc1 + [H] (hydrogen atom); 92.7
C-H: OCCSC[CH]c1ccccc1 + [H] (hydrogen atom); 87.8
C-H: OCCSCCc1[c]cccc1 + [H] (hydrogen atom); 112.9
C-H: OCCSCCc1c[c]ccc1 + [H] (hydrogen atom); 112.7
C-H: OCCSCCc1cc[c]cc1 + [H] (hydrogen atom); 113.1

OCCSCCl:

C-O: [OH] (hydroxyl radical) + [CH2]CSCCl; 93.7
C-C: [CH2]O + [CH2]SCCl; 81.4
C-S: [CH2]CO + [S]CCl; 76.4
C-S: OCC[S] + [CH2]Cl; 70.9
C-Cl: [CH2]SCCO + [Cl] (chlorine atom); 75.5
O-H: [O]CCSCCl + [H] (hydrogen atom); 106.0
C-H: O[CH]CSCCl + [H] (hydrogen atom); 92.9
C-H: OC[CH]SCCl + [H] (hydrogen atom); 95.0
C-H: OCCS[CH]Cl + [H] (hydrogen atom); 91.8

OCCSCF:

C-O: [OH] (hydroxyl radical) + [CH2]CSCF; 95.1
C-C: [CH2]O + [CH2]SCF; 82.7
C-S: [CH2]CO + FC[S]; 76.2
C-S: OCC[S] + [CH2]F; 75.9
C-F: [CH2]SCCO + [F] (fluorine atom); 105.3
O-H: [O]CCSCF + [H] (hydrogen atom); 106.8
C-H: O[CH]CSCF + [H] (hydrogen atom); 94.3
C-H: OC[CH]SCF + [H] (hydrogen atom); 95.5
C-H: OCCS[CH]F + [H] (hydrogen atom); 97.1

OCCSCS:

C-O: [OH] (hydroxyl radical) + [CH2]CSCS; 95.6
C-C: [CH2]O + [CH2]SCS; 81.6
C-S: [CH2]CO + [S]CS; 76.1
C-S: OCC[S] + [CH2]S; 67.7
C-S: [CH2]SCCO + [SH] (sulfanyl radical); 67.3
O-H: [O]CCSCS + [H] (hydrogen atom); 106.3
C-H: O[CH]CSCS + [H] (hydrogen atom); 94.2
C-H: OC[CH]SCS + [H] (hydrogen atom); 95.1
C-H: OCCS[CH]S + [H] (hydrogen atom); 90.5
S-H: OCCSC[S] + [H] (hydrogen atom); 85.5